Electron affinities of radicals (calculated, gas phase, 298.15 K, from a machine-learned potential, ±0.6 kcal/mol)

radical: anion; electron affinity (kcal/mol)
Cn1ccc(N([CH]C(=O)O)C(CO)[N+](=O)[O-])n1: Cn1ccc(N([CH-]C(=O)O)C(CO)[N+](=O)[O-])n1; 55.6
Cn1ccc(N(CC(=O)O)C(C[O])[N+](=O)[O-])n1: Cn1ccc(N(CC(=O)O)C(C[O-])[N+](=O)[O-])n1; 72.8